# Reaction enthalpies from bond strengths, calculated (gas phase, 298.15 K, bond dissociation enthalpies in kJ/mol, from a machine-learned potential, ±2 kJ/mol)

C=CCC(=C=O)C(N)=O + Br → NBr + C=CCC(=C=O)C=O; broken N-C in C=CCC(=C=O)C(N)=O 402, Br-H in Br 365; formed N-Br in NBr 218, C-H in C=CCC(=C=O)C=O 377; ΔH 767 - 595 = 172 kJ/mol

CC(C)(C)CC(=O)Br + BrBr → CC(C)(Br)CC(=O)Br + CBr; broken C-C in CC(C)(C)CC(=O)Br 361, Br-Br in BrBr 192; formed C-Br in CC(C)(Br)CC(=O)Br 285, C-Br in CBr 294; ΔH 553 - 579 = -26 kJ/mol